Tautomers (calculated, gas phase, 298.15 K, from a machine-learned potential, ±1.7 kJ/mol)

tautomer A: tautomer B | ΔH (A to B) (kJ/mol) | ΔG (A to B) (kJ/mol)
CC(=O)C1CCCC1C: CC(O)=C1CCCC1C | 40.2 | 42.8
CC(=O)C1CCCC1C: C=C(O)C1CCCC1C | 47.0 | 48.9